## Computed electron affinities of radicals (isolated molecules, 298.15 K, ±0.02 eV)

radical	anion	electron affinity (eV)
C[C](N)S(C)(=O)=O	C[C-](N)S(C)(=O)=O	1.278
[CH2]C(=O)NC1CCC(Br)C1	[CH2-]C(=O)NC1CCC(Br)C1	1.795
[CH2]C(=O)Nc1cccc(C=CCC(C)C)c1	[CH2-]C(=O)Nc1cccc(C=CCC(C)C)c1	1.949
CSCS(=O)(=O)N[CH]C(=O)O	CSCS(=O)(=O)N[CH-]C(=O)O	2.267
[CH2]S(=O)(=O)C(C)N	[CH2-]S(=O)(=O)C(C)N	2.387
CC(=O)[N]c1cccc(C=CCC(C)C)c1	CC(=O)[N-]c1cccc(C=CCC(C)C)c1	2.716
N#Cc1ccc(C(O)[CH]C=O)cc1	N#Cc1ccc(C(O)[CH-]C=O)cc1	2.828
CS[CH]S(=O)(=O)NCC(=O)O	CS[CH-]S(=O)(=O)NCC(=O)O	2.877
N#Cc1ccc(C([O])CC=O)cc1	N#Cc1ccc(C([O-])CC=O)cc1	3.131
[C]#CCP(C)c1ccccc1C(=O)O	[C-]#CCP(C)c1ccccc1C(=O)O	3.235
CSCS(=O)(=O)[N]CC(=O)O	CSCS(=O)(=O)[N-]CC(=O)O	3.906
CSCS(=O)(=O)NCC([O])=O	CSCS(=O)(=O)NCC(=O)[O-]	4.408